Conformers, computed (gas phase, atoms numbered as in the SMILES, hydrogens last, from a machine-learned potential, ±0.1 kcal/mol):

CC[C@](C)(CN(O)CCO)c1coc(OCc2nc(Cl)ns2)n1:

| conformer | shape | energy above the lowest (kcal/mol) |
| --- | --- | --- |
| 1 | C1-C2-C3-C4 -63°; C2-C3-C5-N6 176°; C3-C5-N6-O7 74°; C5-N6-O7-H34 51°; C5-N6-C8-C9 173° | 0.00 |
| 2 | C1-C2-C3-C4 -54°; C2-C3-C5-N6 -176°; C3-C5-N6-O7 -134°; C5-N6-O7-H34 117°; C5-N6-C8-C9 -166°; hydrogen bond O10-H···N23 2.27 Å | 1.32 |
| 3 | C1-C2-C3-C4 -54°; C2-C3-C5-N6 61°; C3-C5-N6-O7 -96°; C5-N6-O7-H34 128°; C5-N6-C8-C9 -176° | 3.69 |
| 4 | C1-C2-C3-C4 178°; C2-C3-C5-N6 176°; C3-C5-N6-O7 143°; C5-N6-O7-H34 -125°; C5-N6-C8-C9 171° | 4.29 |

COc1ccc([C@H](O)[C@H](O)Cc2cccs2)cc1:

| conformer | shape | energy above the lowest (kcal/mol) |
| --- | --- | --- |
| 1 | C1-O2-C3-C4 179°; C5-C6-C7-O8 179°; C6-C7-O8-H25 -63°; C6-C7-C9-O10 178°; C7-C9-O10-H27 -36°; hydrogen bond O10-H···O8 2.15 Å | 0.00 |
| 2 | C1-O2-C3-C4 180°; C5-C6-C7-O8 -133°; C6-C7-O8-H25 -87°; C6-C7-C9-O10 72°; C7-C9-O10-H27 -178°; hydrogen bond O8-H···O10 2.14 Å | 0.98 |
| 3 | C1-O2-C3-C4 0°; C5-C6-C7-O8 174°; C6-C7-O8-H25 -60°; C6-C7-C9-O10 177°; C7-C9-O10-H27 -37°; hydrogen bond O10-H···O8 2.13 Å | 1.12 |
| 4 | C1-O2-C3-C4 -180°; C5-C6-C7-O8 -148°; C6-C7-O8-H25 -87°; C6-C7-C9-O10 66°; C7-C9-O10-H27 -66°; hydrogen bond O8-H···O10 2.22 Å | 1.20 |
| 5 | C1-O2-C3-C4 -1°; C5-C6-C7-O8 -146°; C6-C7-O8-H25 -87°; C6-C7-C9-O10 66°; C7-C9-O10-H27 -67°; hydrogen bond O8-H···O10 2.23 Å | 1.21 |

Nc1ccc(-c2ccc(CCO)cc2)cc1:

| conformer | shape | energy above the lowest (kcal/mol) |
| --- | --- | --- |
| 1 | H17-N1-C2-C3 155°; C4-C5-C6-C7 -144°; C8-C9-C10-C11 81°; C9-C10-C11-O12 62°; C10-C11-O12-H27 -57° | 0.00 |
| 2 | H17-N1-C2-C3 155°; C4-C5-C6-C7 -142°; C8-C9-C10-C11 -89°; C9-C10-C11-O12 -180°; C10-C11-O12-H27 -180° | 1.25 |
| 3 | H17-N1-C2-C3 -157°; C4-C5-C6-C7 -142°; C8-C9-C10-C11 -82°; C9-C10-C11-O12 180°; C10-C11-O12-H27 180° | 1.28 |
| 4 | H17-N1-C2-C3 157°; C4-C5-C6-C7 -37°; C8-C9-C10-C11 95°; C9-C10-C11-O12 68°; C10-C11-O12-H27 -170° | 1.71 |
| 5 | H17-N1-C2-C3 157°; C4-C5-C6-C7 -38°; C8-C9-C10-C11 -128°; C9-C10-C11-O12 -74°; C10-C11-O12-H27 -67° | 2.69 |

O/N=C/[C@H]1C[C@]23CCCC[C@H]2CC[C@@H]3[C@@H]1OC(F)(F)F:

| conformer | shape | energy above the lowest (kcal/mol) |
| --- | --- | --- |
| 1 | H21-O1-N2-C3 -179°; N2-C3-C4-C5 120°; C14-C15-O16-C17 83°; C15-O16-C17-F18 -61°; C5 on C6 equatorial; C14 on C6 axial; C12 on C11 equatorial | 0.00 |
| 2 | H21-O1-N2-C3 -178°; N2-C3-C4-C5 120°; C14-C15-O16-C17 90°; C15-O16-C17-F18 65°; C5 on C6 axial; C14 on C6 equatorial; C12 on C11 axial | 0.18 |
| 3 | H21-O1-N2-C3 -180°; N2-C3-C4-C5 6°; C14-C15-O16-C17 87°; C15-O16-C17-F18 63°; C5 on C6 axial; C14 on C6 equatorial; C12 on C11 axial | 0.32 |
| 4 | H21-O1-N2-C3 178°; N2-C3-C4-C5 -104°; C14-C15-O16-C17 83°; C15-O16-C17-F18 178°; C5 on C6 equatorial; C14 on C6 axial; C12 on C11 equatorial | 0.73 |

O/N=C\[C@H]1C[C@]23CCCC[C@H]2CC[C@H]3[C@@H]1OC(F)(F)F:

| conformer | shape | energy above the lowest (kcal/mol) |
| --- | --- | --- |
| 1 | H21-O1-N2-C3 178°; N2-C3-C4-C5 69°; C14-C15-O16-C17 101°; C15-O16-C17-F18 -57°; C5 on C6 axial; C14 on C6 equatorial; C12 on C11 axial | 0.00 |
| 2 | H21-O1-N2-C3 178°; N2-C3-C4-C5 70°; C14-C15-O16-C17 158°; C15-O16-C17-F18 57°; C5 on C6 axial; C14 on C6 equatorial; C12 on C11 axial | 0.15 |
| 3 | H21-O1-N2-C3 -178°; N2-C3-C4-C5 148°; C14-C15-O16-C17 104°; C15-O16-C17-F18 -177°; C5 on C6 axial; C14 on C6 equatorial; C12 on C11 axial | 1.35 |
| 4 | H21-O1-N2-C3 -179°; N2-C3-C4-C5 -65°; C14-C15-O16-C17 100°; C15-O16-C17-F18 -176°; C5 on C6 axial; C14 on C6 equatorial; C12 on C11 axial | 2.58 |
| 5 | H21-O1-N2-C3 -177°; N2-C3-C4-C5 -102°; C14-C15-O16-C17 159°; C15-O16-C17-F18 -61°; C5 on C6 axial; C14 on C6 equatorial; C12 on C11 axial | 3.58 |

F[C@H](CC1CCC1)[C@H]1CO1:

| conformer | shape | energy above the lowest (kcal/mol) |
| --- | --- | --- |
| 1 | F1-C2-C3-C4 63°; C2-C3-C4-C5 173°; F1-C2-C8-C9 -11° | 0.00 |
| 2 | F1-C2-C3-C4 172°; C2-C3-C4-C5 -65°; F1-C2-C8-C9 -147° | 0.14 |
| 3 | F1-C2-C3-C4 174°; C2-C3-C4-C5 180°; F1-C2-C8-C9 -7° | 0.30 |
| 4 | F1-C2-C3-C4 176°; C2-C3-C4-C5 -168°; F1-C2-C8-C9 -9° | 0.33 |
| 5 | F1-C2-C3-C4 61°; C2-C3-C4-C5 -179°; F1-C2-C8-C9 -149° | 0.41 |